Bond dissociation enthalpies of NC(=O)COCCO (computed, gas phase, 298.15 K, ±0.5 kcal/mol)

| bond | radicals formed | bond dissociation enthalpy (kcal/mol) |
| --- | --- | --- |
| C-N | amino radical ([NH2]) + O=[C]COCCO | 100.5 |
| C-C | N[C]=O + [CH2]OCCO | 84.6 |
| C-O | [CH2]C(N)=O + [O]CCO | 83.1 |
| C-O | NC(=O)C[O] + [CH2]CO | 86.7 |
| C-C | [CH2]OCC(N)=O + [CH2]O | 85.3 |
| C-O | [CH2]COCC(N)=O + hydroxyl radical ([OH]) | 95.6 |
| N-H | [NH]C(=O)COCCO + hydrogen atom ([H]) | 114.6 |
| C-H | NC(=O)[CH]OCCO + hydrogen atom ([H]) | 89.7 |
| C-H | NC(=O)CO[CH]CO + hydrogen atom ([H]) | 95.1 |
| C-H | NC(=O)COC[CH]O + hydrogen atom ([H]) | 95.1 |
| O-H | NC(=O)COCC[O] + hydrogen atom ([H]) | 105.8 |